Distorted molecules, computed positions (Å) and forces (eV/Å, ±0.009). Atoms in the order of the SMILES, hydrogens last

# C#C/C=C/OCCC#C

Energy above the relaxed shape: 0.563 eV

atom x y z Fx Fy Fz
C1 3.091 -1.262 3.216 0.008 -0.001 0.007
C2 2.282 -0.936 2.381 0.005 0.001 -0.016
C3 1.351 -0.542 1.380 -0.029 -0.098 0.228
C4 0.033 -0.729 1.561 -1.549 -1.569 3.077
O5 -0.957 -0.405 0.709 0.032 -0.140 0.287
C6 -0.566 0.197 -0.515 0.039 0.046 -0.045
C7 -1.838 0.464 -1.298 -0.003 -0.020 0.004
C8 -1.535 1.088 -2.583 0.009 0.001 -0.002
C9 -1.246 1.602 -3.633 -0.003 -0.006 0.012
H10 3.796 -1.549 3.955 -0.001 -0.001 -0.003
H11 1.744 -0.087 0.482 -0.046 -0.003 -0.010
H12 -0.433 -1.275 2.641 1.543 1.788 -3.535
H13 -0.030 1.129 -0.318 -0.004 -0.012 0.000
H14 0.094 -0.476 -1.067 0.002 -0.003 -0.001
H15 -2.367 -0.476 -1.455 0.002 0.007 -0.001
H16 -2.490 1.112 -0.713 -0.006 0.006 0.006
H17 -1.006 2.055 -4.563 0.001 0.003 -0.005

Bond to hydrogen, length, relaxed length, force on H away from its neighbour:
C1–H10 1.061 1.061 -0.002
C3–H11 1.081 1.081 -0.010
C4–H12 1.297 1.081 -4.251
C6–H13 1.093 1.093 -0.012
C6–H14 1.092 1.092 0.004
C7–H15 1.090 1.090 -0.007
C7–H16 1.090 1.090 0.010
C9–H17 1.062 1.062 0.006

# C=C[C@@H](O/C=C/Cc1ccccc1)C1CC1

Energy above the relaxed shape: 0.627 eV

atom x y z Fx Fy Fz
C1 -3.718 0.475 -0.189 0.044 -0.040 0.005
C2 -2.994 -0.609 -0.456 -0.054 -0.039 -0.012
C3 -1.919 -1.165 0.433 0.278 -0.105 0.278
O4 -1.648 -0.332 1.554 0.003 0.056 -0.017
C5 -0.823 0.729 1.361 -0.019 -0.013 0.024
C6 -0.324 1.195 0.215 0.002 0.000 -0.039
C7 0.622 2.359 0.182 0.018 0.015 0.022
C8 1.979 1.995 -0.376 0.007 0.011 -0.008
C9 2.728 0.968 0.200 0.012 -0.007 -0.009
C10 3.982 0.637 -0.298 -0.025 0.024 0.006
C11 4.505 1.326 -1.389 -0.008 -0.009 0.000
C12 3.765 2.345 -1.975 -0.030 0.022 0.007
C13 2.510 2.676 -1.469 0.033 -0.019 -0.001
C14 -2.313 -2.514 0.966 0.304 -1.216 0.649
C15 -1.259 -3.541 1.489 2.152 6.241 -8.178
C16 -2.013 -3.722 0.125 -0.001 -0.154 1.436
H17 -3.539 1.058 0.703 -0.008 -0.002 -0.002
H18 -4.498 0.800 -0.861 0.001 0.007 -0.005
H19 -3.182 -1.185 -1.355 -0.007 0.002 0.002
H20 -0.993 -1.285 -0.144 0.016 0.013 -0.004
H21 -0.591 1.198 2.309 0.002 -0.002 0.001
H22 -0.583 0.745 -0.734 -0.001 0.002 0.010
H23 0.203 3.166 -0.422 -0.003 0.000 -0.001
H24 0.742 2.753 1.195 -0.007 -0.007 -0.014
H25 2.318 0.424 1.041 0.001 -0.002 0.001
H26 4.551 -0.158 0.162 0.006 -0.011 0.006
H27 5.480 1.068 -1.778 0.008 -0.003 -0.006
H28 4.161 2.884 -2.824 0.004 -0.005 0.003
H29 1.939 3.473 -1.927 -0.008 0.005 -0.002
H30 -3.235 -2.519 1.531 -0.164 0.051 -0.133
H31 -1.426 -4.100 2.238 -1.283 -3.885 5.169
H32 -0.215 -3.126 1.289 -1.391 -0.923 0.792
H33 -2.731 -4.528 0.122 -0.145 0.084 -0.147
H34 -1.507 -3.562 -0.816 0.262 -0.088 0.166

Bond to hydrogen, length, relaxed length, force on H away from its neighbour:
C1–H17 1.081 1.081 -0.004
C1–H18 1.080 1.080 0.004
C2–H19 1.084 1.084 -0.002
C3–H20 1.098 1.098 0.014
C5–H21 1.083 1.083 0.000
C6–H22 1.082 1.082 -0.009
C7–H23 1.092 1.092 0.002
C7–H24 1.094 1.094 -0.016
C9–H25 1.082 1.082 0.001
C10–H26 1.080 1.080 0.014
C11–H27 1.081 1.081 0.010
C12–H28 1.081 1.081 -0.003
C13–H29 1.082 1.082 0.009
C14–H30 1.081 1.081 0.070
C15–H31 0.949 1.079 6.591
C15–H32 1.141 1.080 -1.747
C16–H33 1.079 1.079 0.034
C16–H34 1.080 1.080 -0.035

# O=C(/C=C/[C@@H](O)[C@@H]1CO1)Oc1ccccc1

Energy above the relaxed shape: 4.013 eV

atom x y z Fx Fy Fz
O1 -0.237 -1.456 -0.719 -0.078 0.828 -0.841
C2 0.264 -0.463 -0.167 -7.877 -6.174 0.147
C3 -0.487 0.083 0.936 2.998 4.500 2.604
C4 -1.612 -0.367 1.462 -0.500 -0.471 -0.410
C5 -2.188 0.288 2.676 -2.482 3.194 0.078
O6 -1.468 1.434 3.254 1.312 -2.403 -1.323
C7 -3.568 0.974 2.217 -0.538 -3.302 0.105
C8 -3.686 2.325 1.730 -4.942 -1.613 -1.152
O9 -4.133 2.010 3.081 0.499 -0.966 -0.976
O10 1.425 -0.176 -0.266 9.269 3.520 -2.733
C11 2.249 -0.617 -1.453 -0.837 -0.956 1.095
C12 2.540 0.264 -2.506 -0.515 1.636 3.820
C13 3.472 -0.125 -3.400 0.364 -1.652 -3.448
C14 3.796 -1.528 -3.476 -3.248 4.445 4.741
C15 3.454 -2.348 -2.429 1.095 -4.095 -1.647
C16 2.700 -1.953 -1.397 -2.475 3.699 1.078
H17 0.181 1.012 1.526 -2.382 -2.694 -1.559
H18 -2.186 -1.228 0.958 0.944 1.442 0.993
H19 -2.485 -0.486 3.384 0.335 0.184 0.459
H20 -2.016 1.906 3.868 -0.901 -0.116 0.270
H21 -4.264 0.073 1.862 0.906 2.450 0.696
H22 -4.512 2.632 0.979 1.192 -0.845 1.431
H23 -2.916 2.936 1.680 3.758 2.527 -0.019
H24 2.328 1.313 -2.264 -0.327 -0.340 -0.767
H25 3.742 0.532 -4.303 -0.200 -0.927 1.757
H26 4.420 -1.701 -4.172 4.134 -2.246 -4.859
H27 3.662 -3.466 -2.495 0.112 1.627 0.021
H28 2.199 -2.460 -0.613 0.383 -1.253 0.441

Bond to hydrogen, length, relaxed length, force on H away from its neighbour:
C3–H17 1.287 1.079 -3.894
C4–H18 1.151 1.084 -1.984
C5–H19 1.090 1.099 0.076
O6–H20 0.949 0.964 0.637
C7–H21 1.193 1.085 -2.587
C8–H22 1.158 1.081 -2.003
C8–H23 0.984 1.081 4.510
C12–H24 1.097 1.080 -0.431
C13–H25 1.149 1.081 -1.958
C14–H26 0.951 1.081 6.680
C15–H27 1.139 1.080 -1.578
C16–H28 1.060 1.079 0.745